Geometry (computed, gas phase, Å, at the energy minimum)

**OB(O)/C=C\c1cccc(C(F)(F)F)c1, C9H8BF3O2**

23
OB(O)/C=C\c1cccc(C(F)(F)F)c1
O -1.91 0.75 2.08
B -0.91 0.62 3.00
O -1.27 0.62 4.32
C 0.62 0.53 2.69
C 1.24 0.24 1.54
C 0.61 -0.22 0.29
C -0.38 -1.20 0.27
C -0.97 -1.60 -0.92
C -0.56 -1.04 -2.13
C 0.45 -0.08 -2.12
C 0.87 0.54 -3.42
F 0.01 1.49 -3.81
F 0.91 -0.36 -4.41
F 2.07 1.11 -3.34
C 1.03 0.32 -0.93
H -1.60 0.74 1.17
H -2.21 0.72 4.43
H 1.27 0.81 3.52
H 2.32 0.33 1.49
H -0.68 -1.66 1.20
H -1.73 -2.37 -0.92
H -1.00 -1.36 -3.06
H 1.82 1.07 -0.94

Rotational constants (GHz): 1.429, 0.267, 0.254

**Nc1ccc2c(Br)c[nH]c2c1, C8H7BrN2**

18
Nc1ccc2c(Br)c[nH]c2c1
N -2.29 1.75 1.28
C -1.32 0.87 0.80
C -1.11 -0.36 1.47
C -0.13 -1.24 1.07
C 0.68 -0.91 -0.02
C 1.77 -1.54 -0.69
Br 2.50 -3.20 -0.26
C 2.18 -0.72 -1.70
N 1.39 0.41 -1.69
C 0.47 0.32 -0.68
C -0.52 1.22 -0.28
H -3.04 1.30 1.77
H -2.64 2.39 0.59
H -1.75 -0.60 2.31
H 0.01 -2.18 1.59
H 2.97 -0.85 -2.42
H 1.49 1.18 -2.32
H -0.67 2.16 -0.80

Rotational constants (GHz): 2.082, 0.427, 0.355

**O=C(OCS(=O)(=O)[C@@H]1N[C@H]1F)c1cnsn1, C6H6FN3O4S2**

22
O=C(OCS(=O)(=O)[C@@H]1N[C@H]1F)c1cnsn1
O 0.11 -0.46 1.93
C -0.65 0.15 1.23
O -0.35 1.31 0.61
C 0.98 1.76 0.79
S 2.01 1.30 -0.61
O 1.45 1.87 -1.80
O 3.35 1.59 -0.21
C 1.77 -0.44 -0.76
N 1.85 -1.01 -2.12
C 0.58 -0.89 -1.50
F 0.00 -2.06 -1.13
C -2.02 -0.31 0.92
C -2.60 -1.47 1.50
N -3.82 -1.71 1.07
S -4.18 -0.53 0.01
N -2.81 0.31 0.06
H 1.43 1.36 1.69
H 0.97 2.85 0.78
H 2.20 -1.04 0.04
H 1.98 -0.28 -2.81
H -0.14 -0.18 -1.87
H -2.12 -2.12 2.21

Rotational constants (GHz): 0.901, 0.272, 0.252

**C=CO[C@@H](/C=C/C)NC(C)=O, C8H13NO2**

24
C=CO[C@@H](/C=C/C)NC(C)=O
C -1.29 1.29 2.62
C -0.18 1.87 2.15
O 0.42 1.69 0.94
C -0.17 0.76 0.04
C 0.38 1.10 -1.31
C 0.80 0.21 -2.21
C 1.32 0.58 -3.57
N 0.12 -0.59 0.45
C -0.83 -1.50 0.78
C -0.29 -2.81 1.31
O -2.02 -1.28 0.69
H -1.62 1.58 3.60
H -1.87 0.55 2.07
H 0.37 2.59 2.73
H -1.26 0.86 0.05
H 0.40 2.16 -1.53
H 0.76 -0.84 -1.97
H 2.35 0.23 -3.69
H 0.73 0.11 -4.35
H 1.30 1.66 -3.72
H 1.09 -0.83 0.55
H -0.16 -2.71 2.39
H -1.02 -3.59 1.12
H 0.67 -3.07 0.87

Rotational constants (GHz): 1.282, 0.785, 0.547